A relaxed molecule, calculated positions (Å). Atoms in the order of the SMILES, hydrogens last

**NC/C(Cc1cccs1)=N/O**

C3=N10 E: C2 and O11 on opposite sides

| atom | x (Å) | y (Å) | z (Å) |
| --- | --- | --- | --- |
| N1 | -1.183 | -0.653 | -2.680 |
| C2 | -1.240 | 0.402 | -1.667 |
| C3 | -1.343 | -0.210 | -0.303 |
| C4 | -0.218 | -1.078 | 0.186 |
| C5 | 0.874 | -0.258 | 0.807 |
| C6 | 2.113 | 0.000 | 0.288 |
| C7 | 2.906 | 0.837 | 1.121 |
| C8 | 2.247 | 1.202 | 2.260 |
| S9 | 0.670 | 0.535 | 2.322 |
| N10 | -2.396 | 0.076 | 0.363 |
| O11 | -2.374 | -0.514 | 1.641 |
| H12 | -2.093 | -1.083 | -2.777 |
| H13 | -0.944 | -0.261 | -3.580 |
| H14 | -0.304 | 0.963 | -1.715 |
| H15 | -2.064 | 1.108 | -1.790 |
| H16 | -0.601 | -1.812 | 0.891 |
| H17 | 0.195 | -1.601 | -0.675 |
| H18 | 2.443 | -0.407 | -0.657 |
| H19 | 3.912 | 1.148 | 0.889 |
| H20 | 2.605 | 1.822 | 3.064 |
| H21 | -3.206 | -0.215 | 2.012 |